Enthalpies of homolysis (calculated, isolated molecules, 298.15 K, machine-learned potential, ±0.5 kcal/mol)

C#CC=CNCC=C:

bond: radicals formed; enthalpy of homolysis (kcal/mol)
C-N: C#CC=C[NH] + allyl radical, [CH2]C=C; 55.1
C-H: C#CC=CN[CH]C=C + hydrogen atom, [H]; 76.8
N-H: C#CC=C[N]CC=C + hydrogen atom, [H]; 84.2
C-C: C#CC=CN[CH2] + vinyl radical, [CH]=C; 91.4
C-H: C#C[C]=CNCC=C + hydrogen atom, [H]; 105.2
C-N: [CH]=CC#C + C=CC[NH]; 105.9
C-H: C#CC=CNC[C]=C + hydrogen atom, [H]; 108.2
C-H: C#CC=[C]NCC=C + hydrogen atom, [H]; 109.1
C-H: [CH]=CCNC=CC#C + hydrogen atom, [H]; 112.1
C-H: [C]#CC=CNCC=C + hydrogen atom, [H]; 117.3
C-C: [C]#C + [CH]=CNCC=C; 142.8

C#CC1COC(=O)C1:

C-H: C#C[C]1COC(=O)C1 + hydrogen atom, [H]; 87.1
C-H: C#CC1[CH]C(=O)OC1 + hydrogen atom, [H]; 97.1
C-H: C#CC1[CH]OC(=O)C1 + hydrogen atom, [H]; 98.5
C-C: [C]#C + O=C1C[CH]CO1; 122.4
C-H: [C]#CC1COC(=O)C1 + hydrogen atom, [H]; 133.8